## Vibrations, computed (isolated molecules, harmonic)

### CC(=O)N[C@H]1C[C@H](C)C(=O)O1, C7H11NO3

Harmonic vibrations (cm^-1): 31, 48, 77, 103, 136, 191, 224, 248, 314, 372, 404, 477, 499, 546, 602, 630, 683, 714, 751, 788, 878, 907, 939, 999, 1014, 1048, 1060, 1078, 1116, 1149, 1162, 1203, 1248, 1279, 1312, 1332, 1349, 1381, 1406, 1415, 1426, 1480, 1493, 1497, 1505, 1509, 1560, 1768, 1852, 3042, 3059, 3066, 3100, 3106, 3121, 3136, 3138, 3149, 3160, 3645
Zero-point energy: 114.3 kcal/mol
Entropy at 298.15 K (vibrations below 60 cm^-1 counted as 60): 438.1 J/(mol K)
Rotational constants (GHz): 2.108, 0.735, 0.707

### CC(=O)/N=C/C1CCC1, C7H11NO

Harmonic vibrations (cm^-1): 39, 79, 106, 115, 126, 185, 249, 331, 458, 537, 602, 616, 678, 777, 794, 874, 906, 941, 960, 968, 979, 1010, 1047, 1069, 1124, 1152, 1209, 1236, 1249, 1256, 1262, 1276, 1280, 1380, 1392, 1408, 1476, 1483, 1487, 1493, 1519, 1700, 1767, 3037, 3056, 3058, 3068, 3071, 3081, 3124, 3128, 3134, 3145, 3174
Zero-point energy: 106.7 kcal/mol
Entropy at 298.15 K (vibrations below 60 cm^-1 counted as 60): 407.1 J/(mol K)
Rotational constants (GHz): 4.504, 0.760, 0.699

### CC(=O)/N=C\C1CCC1, C7H11NO

Harmonic vibrations (cm^-1): 23, 49, 98, 105, 154, 171, 339, 378, 442, 478, 620, 645, 691, 784, 793, 832, 911, 917, 944, 971, 987, 1010, 1052, 1070, 1101, 1194, 1211, 1237, 1249, 1253, 1261, 1275, 1283, 1353, 1395, 1429, 1475, 1483, 1484, 1493, 1517, 1716, 1764, 3052, 3056, 3062, 3074, 3079, 3090, 3121, 3127, 3131, 3142, 3173
Zero-point energy: 106.9 kcal/mol
Entropy at 298.15 K (vibrations below 60 cm^-1 counted as 60): 406.8 J/(mol K)
Rotational constants (GHz): 3.522, 0.887, 0.847

### CCS(=O)(=O)c1c(S(C)(=O)=O)sc(C(F)F)c1NOC, C9H13F2NO5S3

Harmonic vibrations (cm^-1): 31, 49, 63, 76, 81, 98, 104, 118, 133, 150, 153, 173, 189, 198, 209, 216, 230, 249, 253, 257, 279, 295, 316, 350, 359, 395, 407, 432, 443, 477, 520, 538, 542, 565, 577, 626, 661, 720, 751, 775, 787, 796, 821, 903, 982, 993, 994, 1004, 1056, 1070, 1083, 1087, 1111, 1125, 1142, 1168, 1184, 1188, 1223, 1244, 1270, 1315, 1346, 1355, 1369, 1380, 1385, 1401, 1422, 1445, 1454, 1461, 1467, 1473, 1490, 1506, 1506, 1514, 1520, 1592, 3040, 3054, 3062, 3064, 3123, 3128, 3136, 3149, 3153, 3164, 3165, 3197, 3489
Zero-point energy: 148.1 kcal/mol
Entropy at 298.15 K (vibrations below 60 cm^-1 counted as 60): 637.4 J/(mol K)
Rotational constants (GHz): 0.364, 0.237, 0.165

### NC(=O)[C@H]1CCS[C@H](Br)C1, C6H10BrNOS

Harmonic vibrations (cm^-1): 20, 71, 103, 158, 188, 203, 238, 263, 300, 356, 438, 472, 506, 592, 612, 653, 678, 716, 772, 810, 890, 927, 979, 1006, 1039, 1068, 1094, 1122, 1154, 1186, 1222, 1245, 1281, 1294, 1331, 1340, 1380, 1386, 1437, 1472, 1476, 1492, 1627, 1764, 3036, 3041, 3045, 3049, 3095, 3100, 3114, 3132, 3606, 3750
Zero-point energy: 100.5 kcal/mol
Entropy at 298.15 K (vibrations below 60 cm^-1 counted as 60): 435.7 J/(mol K)
Rotational constants (GHz): 1.185, 0.546, 0.429